Conformers (calculated, isolated molecules, atoms numbered as in the SMILES, hydrogens last, machine-learned potential, ±0.004 eV)

N#CC[C@@H]1C=C([C@@H]2CO2)C1

| conformer | shape | energy above the lowest (eV) |
| --- | --- | --- |
| 1 | C2-C3-C4-C5 52°; C5-C6-C7-C8 -149° | 0.000 |
| 2 | C2-C3-C4-C5 169°; C5-C6-C7-C8 66° | 0.043 |
| 3 | C2-C3-C4-C5 -71°; C5-C6-C7-C8 65° | 0.059 |
| 4 | C2-C3-C4-C5 -69°; C5-C6-C7-C8 -31° | 0.086 |
| 5 | C2-C3-C4-C5 170°; C5-C6-C7-C8 -29° | 0.092 |

COCC(=O)O[C@@H](C)Cc1ccccc1

| conformer | shape | energy above the lowest (eV) |
| --- | --- | --- |
| 1 | C1-O2-C3-C4 74°; O2-C3-C4-O5 3°; C3-C4-O6-C7 172°; C4-O6-C7-C8 135°; O6-C7-C9-C10 56° | 0.000 |
| 2 | C1-O2-C3-C4 -74°; O2-C3-C4-O5 1°; C3-C4-O6-C7 179°; C4-O6-C7-C8 157°; O6-C7-C9-C10 172° | 0.011 |
| 3 | C1-O2-C3-C4 73°; O2-C3-C4-O5 -1°; C3-C4-O6-C7 179°; C4-O6-C7-C8 156°; O6-C7-C9-C10 172° | 0.012 |
| 4 | C1-O2-C3-C4 75°; O2-C3-C4-O5 -171°; C3-C4-O6-C7 179°; C4-O6-C7-C8 79°; O6-C7-C9-C10 -64° | 0.036 |
| 5 | C1-O2-C3-C4 74°; O2-C3-C4-O5 0°; C3-C4-O6-C7 -179°; C4-O6-C7-C8 83°; O6-C7-C9-C10 175° | 0.037 |

OB(O)c1c(NCc2nnns2)nnnc1C(F)(F)F

| conformer | shape | energy above the lowest (eV) |
| --- | --- | --- |
| 1 | H21-O1-B2-O3 2°; O1-B2-O3-H22 180°; O1-B2-C4-C5 -30°; C4-C5-N6-C7 178°; C5-N6-C7-C8 -75°; hydrogen bond N6-H···O1 1.97 Å | 0.000 |
| 2 | H21-O1-B2-O3 3°; O1-B2-O3-H22 -6°; O1-B2-C4-C5 -44°; C4-C5-N6-C7 176°; C5-N6-C7-C8 -74°; hydrogen bond N6-H···O1 2.11 Å | 0.197 |
| 3 | H21-O1-B2-O3 -5°; O1-B2-O3-H22 2°; O1-B2-C4-C5 138°; C4-C5-N6-C7 179°; C5-N6-C7-C8 78°; hydrogen bond N6-H···O3 2.06 Å | 0.207 |
| 4 | H21-O1-B2-O3 0°; O1-B2-O3-H22 6°; O1-B2-C4-C5 46°; C4-C5-N6-C7 -177°; C5-N6-C7-C8 176°; hydrogen bond N6-H···O1 2.14 Å | 0.242 |

CC(=O)Nc1c[nH]c2cc(C#N)ccc12

| conformer | shape | energy above the lowest (eV) |
| --- | --- | --- |
| 1 | C1-C2-N4-C5 -177°; C2-N4-C5-C6 -3° | 0.000 |
| 2 | C1-C2-N4-C5 8°; C2-N4-C5-C6 -107° | 0.116 |
| 3 | C1-C2-N4-C5 -179°; C2-N4-C5-C6 132° | 0.127 |
| 4 | C1-C2-N4-C5 0°; C2-N4-C5-C6 0° | 0.208 |

O=[N+]([O-])CS(=O)(=O)c1ncc(F)nn1

| conformer | shape | energy above the lowest (eV) |
| --- | --- | --- |
| 1 | O1-N2-C4-S5 130°; N2-C4-S5-O6 -175°; C4-S5-C8-N9 -140° | 0.000 |
| 2 | O1-N2-C4-S5 -121°; N2-C4-S5-O6 178°; C4-S5-C8-N9 -46° | 0.034 |
| 3 | O1-N2-C4-S5 90°; N2-C4-S5-O6 67°; C4-S5-C8-N9 -180° | 0.166 |
| 4 | O1-N2-C4-S5 89°; N2-C4-S5-O6 -67°; C4-S5-C8-N9 0° | 0.252 |

CC(C)N(C=O)C(=O)O

| conformer | shape | energy above the lowest (eV) |
| --- | --- | --- |
| 1 | C1-C2-N4-C5 116°; C2-N4-C5-O6 -180°; C2-N4-C7-O8 0°; N4-C7-O9-H18 0°; hydrogen bond O9-H···O6 1.64 Å | 0.000 |
| 2 | C1-C2-N4-C5 115°; C2-N4-C5-O6 0°; C2-N4-C7-O8 0°; N4-C7-O9-H18 180° | 0.030 |
| 3 | C1-C2-N4-C5 -63°; C2-N4-C5-O6 0°; C2-N4-C7-O8 0°; N4-C7-O9-H18 -180° | 0.050 |
| 4 | C1-C2-N4-C5 116°; C2-N4-C5-O6 0°; C2-N4-C7-O8 179°; N4-C7-O9-H18 180° | 0.058 |